**Deprotonation enthalpies, computed (isolated molecules, 298.15 K, ±2 kJ/mol)**

OC1CCC=C1C1CCC1:

ion formed: atom | deprotonation enthalpy (kJ/mol)
- [O-]C1CCC=C1C1CCC1: O | 1547.5

CC(=O)COC(=O)C(N)N(C)C:

- CC(=O)[CH-]OC(=O)C(N)N(C)C: C | 1487.6
- [CH2-]C(=O)COC(=O)C(N)N(C)C: C | 1498.2
- CC(=O)COC(=O)[C-](N)N(C)C: C | 1515.0
- CC(=O)COC(=O)C([NH-])N(C)C: N | 1577.7

CSC1CN(NC(C)=O)CCO1:

- CSC1CN([N-]C(C)=O)CCO1: N | 1456.5
- [CH2-]C(=O)NN1CCOC(SC)C1: C | 1541.5

O=C(CO)NC[N+](=O)[O-]:

- O=C(CO)[N-]C[N+](=O)[O-]: N | 1402.3
- O=C(CO)N[CH-][N+](=O)[O-]: C | 1420.4
- O=C(C[O-])NC[N+](=O)[O-]: O | 1460.5
- O=C([CH-]O)NC[N+](=O)[O-]: C | 1508.9

OCCC=NCCO:

- [O-]CCN=CCCO: O | 1536.0
- [O-]CCC=NCCO: O | 1545.0

CN(C)c1c[nH]c(C2CC2)n1:

- CN(C)c1c[n-]c(C2CC2)n1: N | 1462.1

NCCNC(=O)CC1CC1:

- NCC[N-]C(=O)CC1CC1: N | 1495.4
- NCCNC(=O)[CH-]C1CC1: C | 1557.5
- [NH-]CCNC(=O)CC1CC1: N | 1592.6